**Geometry, calculated (isolated molecules, Å, at the energy minimum)**

CO[C@H]1Cc2cnncc2[C@@H](CCO)[C@@]1(S)C=O, C12H16N2O3S:

34
C12H16N2O3S
H -2.7276 3.2391 2.3797
S -0.8519 -0.9372 2.5702
H 0.9854 1.2115 2.3076
H 2.2752 -3.5067 1.0378
H 2.8661 -1.0737 -0.1797
C -0.6693 1.6866 -0.6377
C 1.9898 -2.4832 0.7953
N 1.1608 -0.7544 -3.6106
H 0.0546 2.2641 -3.1982
H -1.4524 2.2759 -1.1154
C -1.2329 0.9573 0.5802
C -0.0450 0.7665 -1.6487
N 0.8469 0.5154 -3.8744
H 2.0813 -1.9013 1.7160
H -1.1958 -1.4844 -0.2217
H 0.0858 2.3949 -0.2835
C 0.2694 -0.5515 -1.3728
C 0.2765 1.2399 -2.9228
H -1.2796 0.1980 3.1360
H -0.0513 -2.9754 1.1061
O 2.0880 0.4879 0.7921
C 0.5447 -2.5079 0.3183
O -1.4526 1.8572 1.6469
C 1.0564 0.5721 1.4147
O 2.9029 -2.0352 -0.1830
H -2.1735 0.4512 0.3288
C -0.1508 -1.1906 -0.0623
C -2.5894 2.6798 1.4598
H -2.4502 3.3814 0.6357
C 0.8867 -1.2591 -2.4128
H 0.4734 -3.1793 -0.5382
H 1.2000 -2.2831 -2.2821
C -0.2445 -0.1270 1.0507
H -3.4771 2.0715 1.2677

Rotational constants (GHz): 0.520, 0.379, 0.260

O=C(O)[C@@H]1CC[C@H](C(F)(F)F)CC1, C8H11F3O2:

24
C8H11F3O2
H 0.3863 2.1170 -0.7919
H 1.6463 0.5208 -2.0921
C 2.0262 -0.9069 -0.6254
H 3.6652 -1.1216 0.2367
C 0.9074 1.3260 -0.2472
O 1.8335 -2.0944 -0.6519
H -0.0567 -1.3206 -2.2609
H 0.6069 0.1543 1.5380
C -2.1211 -0.0317 1.6978
H -1.8325 1.1328 -0.0064
O 3.1402 -0.3746 -0.0772
C -1.0795 -0.8397 -0.4297
C -0.2213 -0.4492 -1.6299
H -2.0465 -1.2061 -0.7717
C 0.0740 0.9150 0.9611
C -1.2716 0.3485 0.5110
C 1.1167 0.1521 -1.2088
F -1.5482 -0.9816 2.4491
F -2.3478 1.0179 2.5017
H -0.0768 1.7698 1.6192
H -0.5956 -1.6537 0.1117
H 1.8660 1.7285 0.0726
H -0.7511 0.2961 -2.2283
F -3.3198 -0.4988 1.3226

Rotational constants (GHz): 1.517, 0.460, 0.447

O=C(O)[C@@H]1CC[C@@H](C(F)(F)F)CC1, C8H11F3O2:

24
C8H11F3O2
C -0.9718 -0.8080 0.6042
H 0.9019 1.8288 -0.2141
C 1.4482 -0.1931 0.2940
C 0.7117 -1.5054 2.2898
H 0.1574 0.4857 1.8832
F -1.7621 1.1710 -3.1009
H 1.8427 1.0093 -1.4511
C -0.6478 1.5206 -2.4432
O 1.6187 -2.2867 2.1700
O -0.1250 -1.5259 3.3501
C 0.3373 -0.4272 1.3079
H -2.2856 -0.0485 -0.9254
H 2.3653 0.1001 0.8039
H 0.1640 -2.2585 3.9084
F 0.3069 1.7033 -3.3650
F -0.8842 2.7158 -1.8831
C 1.0471 0.8712 -0.7203
H -1.7644 -0.9409 1.3390
H -0.0873 -0.4369 -1.9940
H 1.6628 -1.1345 -0.2155
H -0.8308 -1.7675 0.0982
C -0.2510 0.4823 -1.4243
C -1.3722 0.2523 -0.4138
H -1.5819 1.1925 0.1020

Rotational constants (GHz): 2.069, 0.362, 0.338

Cc1nc(C(C)C)c(F)[nH]1, C7H11FN2:

21
C7H11FN2
H -0.5476 -2.3978 -3.0793
H 0.3260 0.0049 2.8059
H 1.7850 -0.0565 1.8161
C 0.2837 1.2904 1.0542
C -0.3775 0.2806 0.1746
C 1.0119 0.6037 2.2078
C 1.2500 2.1550 0.2473
C -0.2217 -2.5700 -2.0536
H 1.7241 2.8995 0.8869
H -0.5038 1.9278 1.4637
H -2.6604 -1.3064 -1.3640
H -0.6982 -3.4815 -1.6931
N -1.8066 -0.9508 -0.9758
C -0.5333 -1.4095 -1.1794
C -1.6890 0.1130 -0.1209
F -2.7783 0.7684 0.2636
H 2.0273 1.5290 -0.1899
H 0.7351 2.6712 -0.5619
H 0.8538 -2.7159 -2.0504
N 0.3361 -0.6969 -0.5088
H 1.4834 1.3416 2.8569

Rotational constants (GHz): 1.844, 1.016, 0.765

O=[N+]([O-])c1cccc(B(O)O)c1, C6H6BNO4:

18
C6H6BNO4
H 1.2063 0.9058 2.7741
C -0.7544 -0.2554 0.2363
H -3.8471 -1.3545 0.8669
C 0.1481 -0.0693 -0.8122
N 2.3374 0.6407 -1.6712
O 1.9411 0.3571 -2.7927
O -2.9904 -0.9885 1.0960
C 1.4032 0.4562 -0.5523
C -0.3478 0.1051 1.5274
H -2.0737 -1.1040 -1.9380
H -1.0390 -0.0340 2.3467
O -2.6790 -1.2244 -1.2072
H 2.7972 1.2197 0.8752
C 1.8098 0.8137 0.7231
H -0.0903 -0.3206 -1.8361
B -2.1892 -0.8468 0.0074
O 3.4528 1.0661 -1.4136
C 0.9150 0.6332 1.7703

Rotational constants (GHz): 1.858, 0.568, 0.435

C#C/C=C/N[C@H](C=C)c1ccc(C)cc1, C14H15N:

30
C14H15N
H -3.1341 0.2460 0.7362
C -3.0416 0.1506 -0.3366
C -0.5698 0.6273 -0.2382
H 3.8849 -3.7984 -0.0169
H 4.0998 -3.3605 -1.7076
C -1.8682 0.3190 -0.9397
C 1.0488 -2.8123 -0.3496
H -0.1617 1.5457 -0.6817
C 2.3398 -2.5276 -0.7967
H 1.9981 0.8391 -1.1183
H -1.7891 0.2315 -2.0176
H -0.9626 2.1793 2.7523
C -1.6854 3.0647 0.9862
C 0.1082 -1.8036 -0.1860
C -2.0597 4.2839 1.6129
H -0.0908 0.3285 1.7657
H -3.9305 -0.0745 -0.9073
H 2.8855 -4.5565 -1.2496
H 3.6553 -0.9577 -1.4303
C 3.3579 -3.6211 -0.9551
N -0.7363 0.8405 1.1912
C 1.7271 -0.1862 -0.9008
C -1.1216 2.0610 1.6888
C -2.3827 5.3322 2.1225
H 0.7739 -3.8381 -0.1395
C 0.4408 -0.4766 -0.4567
H -0.8952 -2.0439 0.1408
H -1.8888 2.9594 -0.0702
H -2.6650 6.2491 2.5754
C 2.6629 -1.2010 -1.0735

Rotational constants (GHz): 1.595, 0.252, 0.233